Computed conformers (isolated molecules, atoms numbered as in the SMILES, hydrogens last, ±0.004 eV)

C/C=C/CCO:

conformer: shape, relative energy (eV)
1: C2-C3-C4-C5 -109°; C3-C4-C5-O6 63°; C4-C5-O6-H16 -47°, 0.000
2: C2-C3-C4-C5 13°; C3-C4-C5-O6 65°; C4-C5-O6-H16 -48°, 0.064
3: C2-C3-C4-C5 -116°; C3-C4-C5-O6 -177°; C4-C5-O6-H16 -179°, 0.066
4: C2-C3-C4-C5 -121°; C3-C4-C5-O6 -64°; C4-C5-O6-H16 175°, 0.066
5: C2-C3-C4-C5 -116°; C3-C4-C5-O6 -175°; C4-C5-O6-H16 -63°, 0.066

C/C=C\CCO:

1: C2-C3-C4-C5 -104°; C3-C4-C5-O6 63°; C4-C5-O6-H16 -53°, 0.000
2: C2-C3-C4-C5 -84°; C3-C4-C5-O6 -59°; C4-C5-O6-H16 63°, 0.063
3: C2-C3-C4-C5 -107°; C3-C4-C5-O6 -176°; C4-C5-O6-H16 -178°, 0.070
4: C2-C3-C4-C5 -109°; C3-C4-C5-O6 -173°; C4-C5-O6-H16 -63°, 0.074

C/C=C/OO:

1: C2-C3-O4-O5 1°; C3-O4-O5-H11 -105°, 0.000
2: C2-C3-O4-O5 -142°; C3-O4-O5-H11 97°, 0.025

C/C=C/Oc1ccccc1:

1: C2-C3-O4-C5 -146°; C3-O4-C5-C6 -159°, 0.000
2: C2-C3-O4-C5 2°; C3-O4-C5-C6 86°, 0.039

C/C=C/P(C)(C)=O:

1: C2-C3-P4-C5 -125°, 0.000
2: C2-C3-P4-C5 -55°, 0.120

C/C=C\P(C)(C)=O:

1: C2-C3-P4-C5 -126°, 0.000
2: C2-C3-P4-C5 -57°, 0.123